Computed geometry (gas phase, Å, at the energy minimum)

19
C5H11NO2
C 0.858 -0.870 -0.032
H -0.100 1.857 -1.545
H -1.552 -0.647 -0.644
N 0.354 -0.172 -1.216
C 0.088 -0.169 1.085
H 1.542 1.531 -0.955
H -1.191 -1.832 1.540
H -1.807 -0.273 2.097
H 1.940 -0.718 0.059
H -1.007 1.666 0.662
H 0.653 1.953 1.181
H 0.638 -0.824 -2.976
C 0.489 1.247 -0.865
O -2.126 -0.635 0.134
H 0.653 -1.937 -0.104
C -1.297 -0.774 1.273
H 0.624 -0.254 2.030
C 0.015 1.299 0.592
O 1.225 -0.447 -2.317
SMILES: OC[C@@H]1CCN(O)C1

33
C11H12N6O4
H -2.371 5.518 2.025
H -0.778 -0.839 2.578
O -1.068 3.330 2.377
N 0.081 0.545 -1.803
N -0.907 3.317 0.104
H 0.097 -5.853 -0.188
C 0.785 -1.772 -2.992
H -2.163 5.539 0.258
C 0.945 -1.043 1.505
C -1.204 3.900 1.313
C 0.455 -0.075 0.470
N 0.180 -1.135 2.611
C -0.422 2.035 -0.129
N -0.760 -2.777 -0.096
C -0.066 -4.793 -0.249
N -0.365 1.736 -1.421
N -1.012 -4.105 0.283
H -1.098 3.829 -0.742
C 0.312 -2.805 -0.814
O 1.996 -1.658 1.376
O 2.414 -1.758 -1.303
H -0.073 1.439 1.914
H -0.824 5.986 1.321
C -1.682 5.325 1.209
H 2.575 -1.724 -0.345
C -0.020 1.150 0.877
H 1.178 -2.732 -3.321
H 1.316 -0.971 -3.497
O 0.811 -4.054 -0.962
H 0.432 -1.845 3.276
C 1.020 -1.661 -1.493
C 0.490 -0.349 -0.915
H -0.272 -1.700 -3.230
SMILES: CC(=O)Nc1cc(C(N)=O)c([C@@](C)(O)c2nnco2)nn1

35
C12H22O
C 2.182 -0.508 1.943
H 2.991 -0.418 1.220
H -0.095 -2.647 0.536
H -0.717 1.181 -1.704
H -2.543 2.806 0.113
H 2.034 -1.132 -0.535
H 2.145 -2.626 1.328
H -3.086 0.568 -2.068
C -2.601 0.326 -1.122
H 1.628 -0.780 -3.335
H 1.397 -2.341 2.883
H -1.420 0.752 1.215
C 0.108 -1.794 1.182
H 1.411 0.373 -1.170
H -2.416 3.000 -1.635
H -0.684 -1.747 1.931
C -1.410 1.241 -0.860
H 0.318 2.494 1.592
H 1.173 1.989 0.120
C 0.254 -0.443 0.486
H -3.340 0.442 -0.327
H -1.032 3.367 -0.602
H 0.156 -2.376 -1.561
H -2.308 -0.724 -1.149
C 0.456 -1.389 -1.905
H -0.436 -0.886 -2.280
C 0.531 1.655 0.933
H 0.306 0.244 2.457
O 1.370 -1.629 -2.970
C 1.111 -0.603 -0.779
C 1.514 -1.932 1.881
C 0.972 0.330 1.589
C -1.874 2.690 -0.741
H 2.590 -0.301 2.931
C -0.686 0.820 0.404
SMILES: CC(C)[C@@H]1C[C@@H]2CCC[C@]21CCO

31
C12H17FSi
C -0.111 2.086 -2.688
H -1.938 -1.717 -1.316
H 2.332 -1.510 3.104
H 1.139 -1.604 -1.467
Si 0.645 -0.790 1.433
H -1.188 -0.720 3.105
C -0.338 -1.776 0.192
H 2.371 0.952 1.384
H -0.886 -2.601 0.640
H 2.435 -2.494 1.644
C -1.003 -1.233 -1.062
H -2.426 0.733 0.092
H 0.479 0.047 -2.964
C 1.742 -2.008 2.333
H 1.116 1.323 0.199
C -0.918 2.935 -1.955
C 0.215 -2.090 -1.185
H -1.116 0.789 2.190
H 0.525 2.487 -3.462
C -0.146 0.725 -2.399
C -1.778 1.112 -0.688
H 2.343 0.106 -0.158
F -0.888 4.252 -2.221
H 0.099 -3.093 -1.570
H -2.380 3.172 -0.415
C -1.761 2.474 -0.959
H 1.152 -2.787 2.817
C -0.965 0.221 -1.392
C -0.511 0.014 2.663
C 1.711 0.518 0.630
H 0.049 0.480 3.476
SMILES: C[Si](C)(C)[C@@H]1C[C@@H]1c1ccc(F)cc1